## Electron affinities of radicals (computed, isolated molecules, 298.15 K, ±2 kJ/mol)

{"radical": "COc1ccc(C=CCO[O])cc1", "anion": "COc1ccc(C=CCO[O-])cc1", "electron_affinity_kj_per_mol": 142}